Enthalpies of isomers of C7H4N2, calculated (isolated molecules, 298.15 K, ±0.4 kcal/mol)

{"isomer": "C#Cc1cc(C#C)[nH]n1", "relative_enthalpy_kcal_per_mol": 43.4}
{"isomer": "C#Cc1ccc(C#N)[nH]1", "relative_enthalpy_kcal_per_mol": 0.0}